# Computed reaction energies (isolated molecules, 298.15 K, ±1.5 to 4 kJ/mol)

reaction: type, heat of reaction (kJ/mol), Gibbs energy of reaction (kJ/mol), log10 K
silylcyclopropane ([SiH3]C1CC1) + chlorine (ClCl) → [SiH3]C1CC1Cl + hydrogen chloride (Cl): chlorination of a saturated carbon, -117, -116, 20.3
silylcyclopropane ([SiH3]C1CC1) + hydrogen ([H][H]) → CCC[SiH3]: opening of the three-membered ring with hydrogen, -149, -118, 20.6
COCC(=N)c1ccc(OC)cc1 + nitric acid (O[N+](=O)[O-]) → COCC(=N)c1ccc(OC)c([N+](=O)[O-])c1 + water (O): nitration of the aromatic ring with nitric acid, -102, -95, 16.7
COCC(=N)c1ccc(OC)cc1 + chlorine (ClCl) → COCC(=N)c1ccc(OCCl)cc1 + hydrogen chloride (Cl): chlorination of a saturated carbon, -126, -122, 21.4
NCCC(=O)C[N+](=O)[O-] + methane (C) → CC(=O)CCN + nitromethane (C[N+](=O)[O-]): exchange of groups with methane, -2, -15, 2.5
NCCC(=O)C[N+](=O)[O-] + methane (C) → CC(=O)C[N+](=O)[O-] + ethylamine (CCN): exchange of groups with methane, 16, 6, -1.0
C=CCPCC(=C)C + bromine (BrBr) → C=C(C)CPCC(Br)CBr: addition of bromine to the C=C bond, -115, -67, 11.7
C=CCPCC(=C)C + methane (C) → C=C(C)CPC + propene (C=CC): exchange of groups with methane, 13, 3, -0.5
CC(=O)CC(O)c1ccccc1 + hydroxylamine (NO) → CC(CC(O)c1ccccc1)=NO + water (O): oxime formation, -43, -36, 6.4
CC(=O)CC(O)c1ccccc1 + nitric acid (O[N+](=O)[O-]) → CC(=O)CC(O)c1ccc([N+](=O)[O-])cc1 + water (O): nitration of the aromatic ring with nitric acid, -130, -124, 21.7
C=CNNc1cc2c(c(C=NO)c1C)CC2 + nitric acid (O[N+](=O)[O-]) → C=CNNc1c(C)c(C=NO)c2c(c1[N+](=O)[O-])CC2 + water (O): nitration of the aromatic ring with nitric acid, -117, -108, 18.9
C=CNNc1cc2c(c(C=NO)c1C)CC2 + hydrogen bromide (Br) → Cc1c(NNC(C)Br)cc2c(c1C=NO)CC2: addition of hydrogen bromide to the C=C bond, -75, -28, 5.0